Conformers, computed (isolated molecules, atoms numbered as in the SMILES, hydrogens last, ±0.004 eV):

C/C=C/[C@]1(N)C[C@H](/C=C(/NCN(C)C)c2nnon2)[C@@H](CC)S1:

conformer: shape | energy above the lowest (eV)
1: C2-C3-C4-N5 -7°; C3-C4-N5-H29 72°; C6-C7-C8-C9 127°; C8-C9-N10-C11 22°; C9-N10-C11-N12 -82° | 0.000
2: C2-C3-C4-N5 -7°; C3-C4-N5-H29 72°; C6-C7-C8-C9 128°; C8-C9-N10-C11 19°; C9-N10-C11-N12 -81° | 0.003
3: C2-C3-C4-N5 6°; C3-C4-N5-H29 177°; C6-C7-C8-C9 131°; C8-C9-N10-C11 21°; C9-N10-C11-N12 -109° | 0.016
4: C2-C3-C4-N5 -6°; C3-C4-N5-H29 69°; C6-C7-C8-C9 126°; C8-C9-N10-C11 23°; C9-N10-C11-N12 -82° | 0.041
5: C2-C3-C4-N5 -6°; C3-C4-N5-H29 -47°; C6-C7-C8-C9 120°; C8-C9-N10-C11 -136°; C9-N10-C11-N12 41° | 0.054

C/C=C/[C@]1(N)C[C@@H](/C=C(\NCN(C)C)c2nnon2)[C@H](CC)S1:

1: C2-C3-C4-N5 12°; C3-C4-N5-H29 56°; C6-C7-C8-C9 -117°; C8-C9-N10-C11 39°; C9-N10-C11-N12 -104°; hydrogen bond N10-H···N19 2.24 Å | 0.000
2: C2-C3-C4-N5 -130°; C3-C4-N5-H29 175°; C6-C7-C8-C9 -111°; C8-C9-N10-C11 -75°; C9-N10-C11-N12 164° | 0.040
3: C2-C3-C4-N5 8°; C3-C4-N5-H29 57°; C6-C7-C8-C9 -116°; C8-C9-N10-C11 -71°; C9-N10-C11-N12 -58° | 0.054
4: C2-C3-C4-N5 120°; C3-C4-N5-H29 165°; C6-C7-C8-C9 -119°; C8-C9-N10-C11 -31°; C9-N10-C11-N12 98°; hydrogen bond N10-H···N16 2.18 Å | 0.095
5: C2-C3-C4-N5 -132°; C3-C4-N5-H29 51°; C6-C7-C8-C9 -169°; C8-C9-N10-C11 141°; C9-N10-C11-N12 -44° | 0.179

C/C=C/[C@]1(N)C[C@@H](/C=C(\NCN(C)C)c2nnon2)[C@@H](CC)S1:

1: C2-C3-C4-N5 -136°; C3-C4-N5-H29 56°; C6-C7-C8-C9 -112°; C8-C9-N10-C11 60°; C9-N10-C11-N12 79° | 0.000
2: C2-C3-C4-N5 -133°; C3-C4-N5-H29 176°; C6-C7-C8-C9 -135°; C8-C9-N10-C11 132°; C9-N10-C11-N12 -45° | 0.031
3: C2-C3-C4-N5 -128°; C3-C4-N5-H29 176°; C6-C7-C8-C9 -126°; C8-C9-N10-C11 -70°; C9-N10-C11-N12 159° | 0.069
4: C2-C3-C4-N5 -5°; C3-C4-N5-H29 -49°; C6-C7-C8-C9 -118°; C8-C9-N10-C11 55°; C9-N10-C11-N12 110° | 0.110
5: C2-C3-C4-N5 -131°; C3-C4-N5-H29 176°; C6-C7-C8-C9 -124°; C8-C9-N10-C11 -49°; C9-N10-C11-N12 -112° | 0.152

C/C=C/[C@H]1C[C@H](C(C)C)CCO1:

1: C2-C3-C4-C5 114°; C5-C6-C7-C8 179°; C3 on C4 equatorial; C7 on C6 axial | 0.000
2: C2-C3-C4-C5 6°; C5-C6-C7-C8 57°; C3 on C4 equatorial; C7 on C6 axial | 0.030
3: C2-C3-C4-C5 114°; C5-C6-C7-C8 69°; C3 on C4 equatorial; C7 on C6 axial | 0.122
4: C2-C3-C4-C5 -119°; C5-C6-C7-C8 69°; C3 on C4 equatorial; C7 on C6 axial | 0.123
5: C2-C3-C4-C5 -119°; C5-C6-C7-C8 -71°; C3 on C4 equatorial; C7 on C6 axial | 0.124

C/C=C\[C@H]1C[C@H](C(C)C)CCO1:

1: C2-C3-C4-C5 176°; C5-C6-C7-C8 -179°; C3 on C4 axial; C7 on C6 equatorial | 0.000
2: C2-C3-C4-C5 90°; C5-C6-C7-C8 175°; C3 on C4 equatorial; C7 on C6 axial | 0.009
3: C2-C3-C4-C5 148°; C5-C6-C7-C8 -177°; C3 on C4 equatorial; C7 on C6 axial | 0.047
4: C2-C3-C4-C5 106°; C5-C6-C7-C8 -56°; C3 on C4 axial; C7 on C6 equatorial | 0.063

C/C=C/[C@H]1CCC[C@]1(C#N)C[C@@H](C[C@H]1C[C@H]1C)S(C)(=O)=O:

1: C2-C3-C4-C5 126°; C7-C8-C11-C12 74°; C8-C11-C12-C13 129°; C11-C12-C13-C14 -68°; C12-C13-C14-C15 -150° | 0.000
2: C2-C3-C4-C5 127°; C7-C8-C11-C12 66°; C8-C11-C12-C13 97°; C11-C12-C13-C14 -154°; C12-C13-C14-C15 71° | 0.053
3: C2-C3-C4-C5 127°; C7-C8-C11-C12 87°; C8-C11-C12-C13 159°; C11-C12-C13-C14 -63°; C12-C13-C14-C15 100° | 0.107
4: C2-C3-C4-C5 -3°; C7-C8-C11-C12 50°; C8-C11-C12-C13 66°; C11-C12-C13-C14 56°; C12-C13-C14-C15 99° | 0.141
5: C2-C3-C4-C5 -8°; C7-C8-C11-C12 68°; C8-C11-C12-C13 99°; C11-C12-C13-C14 57°; C12-C13-C14-C15 -174° | 0.171